# Electron affinities of radicals, computed (gas phase, 298.15 K, from a machine-learned potential, ±0.03 eV)

radical                        anion                           electron affinity (eV)
NCC1=NC(Cl)=C[N]1              NCc1nc(Cl)c[n-]1                2.892
O=C([N]c1ccc(C(F)(F)F)cc1)NCF  O=C([N-]c1ccc(C(F)(F)F)cc1)NCF  3.274
O=C([N]CF)Nc1ccc(C(F)(F)F)cc1  O=C([N-]CF)Nc1ccc(C(F)(F)F)cc1  3.466